Calculated enthalpies of isomers (isolated molecules, 298.15 K)

**C16H15F (±0.7 kcal/mol)**

| isomer | relative enthalpy (kcal/mol) |
| --- | --- |
| Fc1ccc([C@@H]2CC[C@H]2c2ccccc2)cc1 | 0.0 |
| Fc1ccc([C@@H]2C[C@H]2Cc2ccccc2)cc1 | 2.7 |

**C11H9NO2 (±0.6 kcal/mol)**

| isomer | relative enthalpy (kcal/mol) |
| --- | --- |
| CC(=O)c1nc(-c2ccccc2)co1 | 0.0 |
| N#Cc1ccc([C@@H](O)/C=C/C=O)cc1 | 19.4 |
| N#C[C@@H](Cc1ccco1)c1ccco1 | 29.8 |
| Oc1nocc1/C=C/c1ccccc1 | 34.8 |
| C#CCC(=O)/C=C(\O)c1ccncc1 | 38.7 |
| C#Cc1cc(OC(C)=O)cc(C=C)n1 | 40.9 |
| O=c1ccn(Oc2ccccc2)cc1 | 44.9 |
| C#C/C(C)=C\c1ccc([N+](=O)[O-])cc1 | 99.8 |

**C7H13BO3 (±0.2 kcal/mol)**

| isomer | relative enthalpy (kcal/mol) |
| --- | --- |
| OB(O)CO/C=C/C1CCC1 | 0.0 |
| OB(O)CO/C=C\C1CCC1 | 1.6 |

**C6H9NO3 (±0.2 kcal/mol)**

| isomer | relative enthalpy (kcal/mol) |
| --- | --- |
| C/N=C(/C=O)CCC(=O)O | 0.0 |
| C/N=C(\C=O)CCC(=O)O | 3.5 |

**C3H6OSi (±0.15 kcal/mol)**

| isomer | relative enthalpy (kcal/mol) |
| --- | --- |
| O=C/C=C/[SiH3] | 0.0 |
| O=C/C=C\[SiH3] | 1.2 |

**C6H12NO2P (±0.2 kcal/mol)**

| isomer | relative enthalpy (kcal/mol) |
| --- | --- |
| CP(C)[C@@H]1N[C@H]1CC(=O)O | 0.0 |
| CP(C)[C@@H]1N[C@@H]1CC(=O)O | 1.0 |

**C7H15N5O (±0.6 kcal/mol)**

| isomer | relative enthalpy (kcal/mol) |
| --- | --- |
| CC(C)NN[C@@H](C)Oc1ncn[nH]1 | 0.0 |
| CCN(C)c1nc[nH]c1OCNN | 14.3 |

**C10H13NSi (±0.2 kcal/mol)**

| isomer | relative enthalpy (kcal/mol) |
| --- | --- |
| C=C([SiH3])/C=C/c1ccc(N)cc1 | 0.0 |
| C=C([SiH3])/C=C\c1ccc(N)cc1 | 4.4 |